# Calculated proton affinities (gas phase, 298.15 K, from a machine-learned potential, ±2 kJ/mol)

## COc1cnc(Cl)cn1

| ion formed | atom | proton affinity (kJ/mol) |
| --- | --- | --- |
| COc1c[nH+]c(Cl)cn1 | N | 872.6 |
| COc1cnc(Cl)c[nH+]1 | N | 864.7 |
| C[OH+]c1cnc(Cl)cn1 | O | 732.7 |

## COc1cnc(N)cn1

| ion formed | atom | proton affinity (kJ/mol) |
| --- | --- | --- |
| COc1c[nH+]c(N)cn1 | N | 911.8 |
| COc1cnc(N)c[nH+]1 | N | 911.6 |
| COc1cnc([NH3+])cn1 | N | 868.7 |
| C[OH+]c1cnc(N)cn1 | O | 785.8 |